# Computed tautomers (gas phase, 298.15 K, ±0.4 to 1 kcal/mol)

tautomer A: tautomer B, ΔH (A to B) (kcal/mol), ΔG (A to B) (kcal/mol)
- CCOc1cncc(Oc2ccc3[nH]cnc3c2)c1S(N)(=O)=O: CCOc1cncc(Oc2ccc3nc[nH]c3c2)c1S(N)(=O)=O, -0.3, -0.3
- C=CC=C1N=CC=C(c2ccc(C)cc2)N1: C=CCc1nccc(-c2ccc(C)cc2)n1, -17.3, -17.2
- C=CCC1=NC=CC(=c2ccc(=C)cc2)N1: C=CCc1nccc(-c2ccc(C)cc2)n1, -31.7, -32.3
- C=CC=C1N=C(c2ccc(C)cc2)C=CN1: C=CCc1nccc(-c2ccc(C)cc2)n1, -16.5, -16.3
- C=CC=C1NC=CC(=c2ccc(=C)cc2)N1: C=CCc1nccc(-c2ccc(C)cc2)n1, -40.7, -40.4
- CN(C)c1ccc[nH]c1=N: CN(C)c1cccnc1N, -13.8, -13.7
- CC1CC(CO)=C(O)O1: CC1CC(CO)C(=O)O1, -25.4, -24.2
- CN(C)CNC(=O)C=C(O)O: CN(C)CNC(=O)CC(=O)O, -8.8, -9.2
- CN(C)CNC(O)=CC(=O)O: CN(C)CNC(=O)CC(=O)O, -7.3, -7.8
- CN(C)CN=C(O)C=C(O)O: CN(C)CNC(=O)CC(=O)O, -23.7, -23.9
- CN(C)CN=C(O)CC(=O)O: CN(C)CNC(=O)CC(=O)O, -8.5, -8.9